Computed positions (Å), relaxed molecules. Atoms in no particular order

Positions:
H1 -1.367 2.202 -5.595
C2 -1.632 2.032 -4.581
C3 1.949 0.341 1.105
H4 0.413 -1.862 -1.244
H5 1.417 -3.071 1.178
C6 1.982 -2.151 1.019
C7 -1.947 1.843 -3.433
C8 -0.034 -0.973 -0.816
H9 -0.688 -1.877 0.982
C10 0.916 -1.000 2.936
C11 -0.392 0.019 -1.631
H12 2.893 -2.208 1.618
H13 -2.998 0.780 -1.962
C14 -0.204 -0.941 0.675
C15 -2.289 1.606 -2.032
H16 -0.225 -0.074 -2.698
H17 0.307 -1.870 3.191
C18 -1.054 1.280 -1.165
H19 1.866 -1.088 3.465
C20 -1.456 1.190 0.276
H21 2.156 0.409 0.036
H22 2.279 -2.107 -0.027
H23 -0.355 2.116 -1.292
H24 2.902 0.337 1.636
C25 -1.093 0.196 1.087
H26 1.397 1.232 1.402
H27 -2.090 1.984 0.655
H28 -2.784 2.492 -1.631
H29 -1.447 0.203 2.110
H30 0.413 -0.108 3.308
C31 1.164 -0.927 1.429

SMILES: C#CC[C@H]1C=C[C@H](C(C)(C)C)C=C1

Positions:
H1 -3.185 0.416 0.422
H2 -2.320 0.140 -1.093
C3 2.186 -2.566 0.012
H4 3.210 -2.196 -0.039
C5 0.261 0.804 0.109
H6 2.354 0.259 0.150
C7 -2.331 2.137 -0.455
H8 -2.340 4.363 -0.876
H9 2.012 -2.898 1.036
H10 0.422 1.765 0.601
H11 0.198 1.002 -0.959
O12 -1.148 -0.493 1.531
C13 -2.329 3.320 -0.678
C14 1.383 -0.161 0.424
C15 1.211 -1.470 -0.318
H16 2.053 -3.401 -0.668
O17 0.323 -1.620 -1.129
C18 -2.313 0.708 -0.160
H19 1.424 -0.377 1.492
C20 -1.067 0.268 0.595

SMILES: C#CCC(=O)CCC(C)=O

Positions:
C1 -0.286 2.023 0.757
H2 0.515 5.327 0.486
H3 -1.148 -3.517 -0.548
C4 1.349 -4.217 -1.344
C5 0.366 4.359 0.942
H6 -0.253 -2.825 0.800
H7 -0.217 0.930 2.616
C8 0.765 -3.393 -2.457
C9 -0.659 -0.374 0.255
H10 2.417 -4.360 -1.322
C11 -0.747 0.929 -0.089
H12 0.625 2.807 3.945
H13 -0.200 -3.693 -2.841
N14 -1.145 -1.444 -0.445
C15 -1.731 -1.198 -1.743
C16 1.108 5.285 3.090
H17 -1.000 -0.831 -2.472
C18 -0.089 3.290 0.189
C19 -0.461 -2.715 -0.265
N20 1.487 6.172 3.732
H21 1.544 -2.069 -0.869
H22 -1.151 1.207 -1.054
C23 0.434 2.934 2.889
H24 -0.290 3.430 -0.864
C25 0.639 4.186 2.301
H26 1.438 -2.979 -3.191
C27 -0.030 1.877 2.130
C28 0.813 -2.844 -1.059
H29 -2.160 -2.126 -2.117
H30 -2.527 -0.461 -1.647
H31 -0.175 -0.655 1.184
H32 0.771 -5.059 -0.990

SMILES: CN(/C=C/c1ccc(C#N)cc1)CC1CC1

Positions:
H1 1.627 0.308 -0.473
C2 -0.913 2.270 0.423
C3 -0.535 -1.559 0.129
Br4 0.262 -4.008 -1.192
C5 0.716 -2.359 -0.298
C6 0.673 0.694 -0.155
C7 0.373 2.066 -0.009
O8 -1.545 -2.153 0.425
C9 -0.399 -0.111 0.170
O10 1.835 -2.041 -0.079
S11 -1.767 0.816 0.651
H12 1.070 2.864 -0.209
H13 -1.398 3.212 0.617

SMILES: O=C(Br)C(=O)c1cccs1